# Geometry (calculated, isolated molecules, Å, at the energy minimum)

## O=[N+]([O-])[C@@H]1C[C@H]2CCC[C@@H](OCc3ccncc3)[C@@]21Cl, C14H17ClN2O3

37
C14H17ClN2O3
O 2.918 -1.470 -0.540
H 0.359 1.906 -0.117
C 0.148 1.062 2.240
C -0.575 -1.334 2.549
C 1.759 -0.868 2.508
H -1.063 1.146 -4.016
N 2.076 -0.590 -0.527
H 0.535 -1.932 -0.201
H 1.342 -1.236 -2.945
H -1.607 -1.023 2.482
H 2.598 -0.191 2.406
C 1.982 -2.230 2.687
H 0.681 1.006 -2.242
C -1.552 2.284 -2.234
C -0.161 0.306 -2.237
H -2.440 2.776 -2.631
N 1.005 -3.133 2.792
C -0.436 0.052 -0.750
H -1.031 -3.414 2.816
O -0.936 1.304 1.360
H -2.652 1.655 -0.471
H -0.278 -1.880 -2.572
C 0.676 -1.037 -0.797
C -1.710 2.148 -0.710
C -1.306 0.955 -2.970
H -1.748 3.141 -0.262
C -0.249 -2.671 2.727
H 1.044 1.587 1.899
H -0.153 1.489 3.197
H -0.708 2.947 -2.444
H 2.993 -2.614 2.733
O 2.307 0.597 -0.335
H -2.191 0.320 -2.939
C 0.450 -1.108 -2.339
C -0.589 1.374 -0.004
C 0.453 -0.402 2.426
Cl -1.941 -0.921 -0.540

Rotational constants (GHz): 0.530, 0.286, 0.255

## Cc1cccc(C(=O)CC(N)=O)c1C, C11H13NO2

27
C11H13NO2
O -1.848 -1.202 -0.715
H -2.253 1.550 0.968
H 3.254 -2.295 0.061
H -0.463 2.257 -0.083
O -2.861 2.850 -1.086
C 3.271 -1.508 0.814
C 1.608 1.854 0.260
H -3.410 -0.109 -1.985
H -3.438 0.285 0.566
H 3.598 1.142 0.608
H 3.138 -1.986 1.785
H 4.256 -1.046 0.801
H 1.124 -2.813 1.222
H -0.542 -2.455 0.757
H 1.901 2.893 0.205
C -2.576 0.848 0.209
C 0.281 1.494 0.106
C 0.864 -0.859 0.387
C 2.205 -0.479 0.558
H -3.689 1.337 -2.898
N -3.527 0.890 -2.014
H 0.646 -2.815 -0.472
C -1.511 -0.177 -0.148
C 2.558 0.867 0.484
C -2.991 1.644 -1.023
C 0.498 -2.314 0.486
C -0.092 0.146 0.149

Rotational constants (GHz): 1.392, 0.425, 0.343

## NC(=O)Sc1cc(CO)ccc1Br, C8H8BrNO2S

21
C8H8BrNO2S
O -3.272 1.120 -1.883
H 3.637 0.231 3.239
C 0.713 -1.442 -0.223
N 2.676 0.203 3.527
C -1.200 -0.925 -1.585
C -1.901 1.453 -2.025
C 0.940 -0.083 -0.004
C -0.986 0.440 -1.389
H 0.246 1.896 -0.404
O 0.583 -0.338 2.818
Br 1.824 -2.761 0.535
H -2.036 -1.251 -2.188
H -3.463 1.049 -0.945
H 2.471 -0.148 4.446
C 1.704 0.034 2.590
S 2.289 0.520 0.952
C -0.360 -1.862 -1.003
H -0.526 -2.918 -1.151
H -1.689 2.444 -1.616
H -1.727 1.495 -3.099
C 0.077 0.844 -0.592

Rotational constants (GHz): 0.765, 0.355, 0.272

## C1C[C@@H]2CC[C@@H](CO[C@@H]3CO[C@@H]4CCN[C@H]4C3)CN[C@H]2N1, C16H29N3O2

50
C16H29N3O2
H -3.528 -2.651 1.469
H -0.832 -5.962 2.142
O -1.576 -3.079 1.984
C 0.018 -5.778 0.112
C -0.698 2.171 0.180
H -0.030 -3.123 -0.098
H 0.445 4.708 -0.197
C -1.987 -2.791 -0.898
O -1.131 -0.770 0.211
H 0.863 0.723 0.035
H -0.301 -0.713 -1.684
H -1.428 1.648 0.799
H -2.437 -4.622 0.936
C -0.953 -3.697 -0.271
H 2.484 2.485 -0.319
C 1.078 3.994 0.341
C 1.969 3.368 -0.736
C -2.242 -1.643 0.088
H -0.239 -6.830 0.005
H -0.173 -4.896 -1.756
C 2.077 4.774 1.205
H 3.638 5.994 0.230
H -2.913 -3.353 -1.044
C 0.186 3.023 1.089
C 0.075 1.117 -0.614
N 1.308 2.947 -1.945
H -1.262 2.813 -0.506
H 0.397 -4.707 1.986
H 0.804 2.356 1.700
H 4.157 4.375 0.704
N 2.881 4.466 -1.006
H 1.473 0.889 -2.217
H 1.668 5.727 1.534
C 3.319 4.956 0.302
C -1.453 -4.155 1.084
H 2.335 4.203 2.098
H 3.645 4.176 -1.600
H -0.441 3.585 1.785
H 1.103 -5.685 0.004
C 0.713 1.618 -1.923
H -2.568 -1.333 2.184
C -0.429 -5.202 1.478
H -1.684 -2.405 -1.872
C -2.543 -2.167 1.487
H -1.735 0.301 -1.449
H 0.633 3.649 -2.213
N -0.711 -4.983 -0.905
H -3.115 -1.062 -0.243
C -0.815 -0.061 -0.968
H -0.045 1.604 -2.711

Rotational constants (GHz): 0.722, 0.112, 0.110

## Cc1ccc(NN)c([C@@](C)(CC(N)=O)CC(F)F)c1Cl, C13H18ClF2N3O

38
C13H18ClF2N3O
H -0.731 -1.280 -2.451
H 0.125 -2.225 1.663
O -2.987 -0.774 -0.136
H -1.893 -0.622 1.657
F 2.440 -2.827 0.924
C -1.140 -1.534 -1.477
H -1.456 -2.578 -1.512
N -2.739 0.152 -2.176
H 1.248 3.600 1.371
H 2.610 2.876 -1.774
C 1.281 -1.874 -0.919
C 1.090 2.337 -0.344
H -3.487 0.793 -1.981
H -0.038 2.126 2.832
H 1.062 3.653 -2.048
Cl 0.824 0.812 -2.487
N -1.171 -0.157 2.187
C 0.165 1.816 1.819
C 0.060 0.106 0.078
H 2.083 4.184 -0.710
C -0.320 0.585 1.365
C 0.650 1.076 -0.760
H 1.181 -2.919 -1.216
H 2.455 -0.863 0.632
N -1.755 0.459 3.311
C -0.447 -2.377 0.755
C -2.365 -0.693 -1.185
H 1.579 -1.315 -1.799
C 2.435 -1.783 0.049
H -1.504 -2.354 0.992
C -0.077 -1.379 -0.362
H -0.221 -3.374 0.377
H -2.108 0.361 -2.926
H -2.003 1.423 3.108
H -1.085 0.460 4.067
C 0.886 2.655 0.990
C 1.749 3.315 -1.272
F 3.607 -1.864 -0.644

Rotational constants (GHz): 0.316, 0.290, 0.263

## CSC#CCc1ccc([N+](=O)[O-])cc1, C10H9NO2S

23
C10H9NO2S
O -0.059 5.226 0.426
C 0.393 0.501 -0.854
H 1.885 -0.928 -1.390
H -1.098 -0.324 0.443
C 0.695 2.899 -0.732
C 0.803 -0.814 -1.485
O -1.543 4.253 1.667
H -1.720 1.884 1.427
H -0.596 -5.621 1.976
H 0.600 -0.767 -2.558
S -1.218 -4.319 0.116
C -0.144 -4.751 1.505
H 1.805 1.615 -2.028
C -0.600 0.579 0.117
H 0.851 -5.002 1.149
C -0.954 1.804 0.671
C -0.298 2.942 0.237
C 0.150 -1.996 -0.937
H 1.180 3.811 -1.041
C -0.403 -2.969 -0.475
N -0.661 4.239 0.821
H -0.100 -3.931 2.215
C 1.033 1.670 -1.272

Rotational constants (GHz): 1.584, 0.210, 0.191